Computed tautomeric equilibria (gas phase, 298.15 K, ±0.3 to 0.7 kcal/mol):

| tautomer A | tautomer B | ΔH (A to B) (kcal/mol) | ΔG (A to B) (kcal/mol) | B at equilibrium (%) |
| --- | --- | --- | --- | --- |
| COC=C(O)C(=O)NC(C)=O | COCC(=O)C(=O)NC(C)=O | -1.1 | -0.7 | 77 |
| C=C(O)NC(=O)C(=O)COC | COCC(=O)C(=O)NC(C)=O | -17.0 | -17.4 | >99 |
| C=C(O)N=C(O)C(O)=COC | COCC(=O)C(=O)NC(C)=O | -31.3 | -32.1 | >99 |
| COC=C(O)C(O)=NC(C)=O | COCC(=O)C(=O)NC(C)=O | -8.9 | -9.5 | >99 |
| COC=C(O)C=O | COCC(=O)C=O | 4.6 | 3.8 | <1 |
| COc1ccc(C(=O)C(O)=CC(=O)O)cc1 | COc1ccc(C(=O)C(=O)CC(=O)O)cc1 | 1.3 | 0.1 | 44 |
| COc1ccc(C(=O)C(=O)C=C(O)O)cc1 | COc1ccc(C(=O)C(=O)CC(=O)O)cc1 | -5.4 | -6.6 | >99 |
| CP(C)C(=O)C(O)=C1CCC1 | CP(C)C(=O)C(=O)C1CCC1 | -3.4 | -4.0 | >99 |